## Isomers, computed (gas phase, 298.15 K)

### C16H25N3O2Si (±0.9 kcal/mol)

isomer: enthalpy above the lowest of these (kcal/mol)
- CC(=O)NC[Si@](C)(CNC(=O)c1cnccc1C)C1CCC1: 23.4
- CC(=O)c1cc(C(=O)N[C@H]2CCCC[C@@H]2[Si](C)(C)C)ncn1: 0.0

### C13H17NO3 (±0.3 kcal/mol)

- CO/C(Cc1ccc(C)cc1)=N\COC(C)=O: 3.5
- CO/C(Cc1ccc(C)cc1)=N/COC(C)=O: 0.0

### C17H25N3O (±0.3 kcal/mol)

- CC(=O)[C@]12CCCC[C@H](Cc3ncncn3)[C@H]1CCCC2: 3.4
- CC(=O)[C@]12CCCC[C@H](Cc3ncncn3)[C@@H]1CCCC2: 3.2
- CC(=O)[C@]12CCCC[C@@H](Cc3ncncn3)[C@@H]1CCCC2: 0.3
- CC(=O)[C@]12CCCC[C@@H](Cc3ncncn3)[C@H]1CCCC2: 0.0

### C7H6ClN3O2 (±0.6 kcal/mol)

- C#C[C@](Cl)(/C=N/O)c1nc(N)co1: 53.2
- C#Cc1nn(CC(=O)OC)nc1Cl: 20.6
- COc1cc2nnoc2c(Cl)c1N: 0.0

### C7H14O2 (±0.4 kcal/mol)

- COC[C@H]1C[C@@H]1CCO: 51.4
- C=C[C@H](CO)CCOC: 47.7
- CC(C)[C@H]1CCOCO1: 26.8
- C=CC(O)(O)CC(C)C: 25.5
- C=CCCC(O)(O)CC: 23.9
- CCC[C@H](O)CC(C)=O: 14.4
- CC(C)(C)CCOC=O: 12.0
- CC(=O)OCCC(C)C: 6.5
- CCC(=O)OCC(C)C: 6.0
- CC(=O)OCC(C)(C)C: 3.4
- CCCCCCC(=O)O: 0.9
- CC[C@H](C)CCC(=O)O: 0.0

### C12H9BrS (±0.2 kcal/mol)

- Br/C=C\c1cccc(-c2cccs2)c1: 0.8
- Br/C=C/c1cccc(-c2cccs2)c1: 0.0

### C7H7NO3 (±0.5 kcal/mol)

- O=C(O)NOc1ccccc1: 43.3
- CC(=O)Nc1cc(=O)cco1: 24.3
- COC(=O)c1ccnc(O)c1: 9.6
- CC(=O)Oc1ccnc(O)c1: 8.5
- O=C(O)Cc1ccnc(O)c1: 0.0

### C9H11Br (±0.2 kcal/mol)

- Br/C=C/C=C\C=C/C1CC1: 2.7
- Br/C=C/C=C/C=C\C1CC1: 1.5
- Br/C=C/C=C\C=C\C1CC1: 1.3
- Br/C=C/C=C/C=C/C1CC1: 0.0